## Electron affinities of radicals, computed (gas phase, 298.15 K, ±3 kJ/mol)

radical	anion	electron affinity (kJ/mol)
COc1cccc(C(=O)[CH]Cc2ccccc2)c1	COc1cccc(C(=O)[CH-]Cc2ccccc2)c1	214.2